## Calculated conformers (gas phase, atoms numbered as in the SMILES, hydrogens last, ±0.4 kJ/mol)

### CC(C)[C@@H]1CC[C@H](N)[C@H](CN)C1

conformer: shape | energy above the lowest (kJ/mol)
- 1: C1-C2-C4-C5 -67°; C6-C7-N8-H26 48°; C7-C9-C10-N11 49°; C9-C10-N11-H31 179°; C2 on C4 equatorial; N8 on C7 axial; C10 on C9 equatorial | 0.0
- 2: C1-C2-C4-C5 59°; C6-C7-N8-H26 -174°; C7-C9-C10-N11 -67°; C9-C10-N11-H31 -62°; C2 on C4 equatorial; N8 on C7 axial; C10 on C9 equatorial; hydrogen bond N8-H···N11 2.18 Å | 1.6
- 3: C1-C2-C4-C5 -58°; C6-C7-N8-H26 57°; C7-C9-C10-N11 52°; C9-C10-N11-H31 53°; C2 on C4 equatorial; N8 on C7 axial; C10 on C9 equatorial | 2.8
- 4: C1-C2-C4-C5 67°; C6-C7-N8-H26 54°; C7-C9-C10-N11 169°; C9-C10-N11-H31 63°; C2 on C4 equatorial; N8 on C7 axial; C10 on C9 equatorial | 4.6
- 5: C1-C2-C4-C5 59°; C6-C7-N8-H26 -66°; C7-C9-C10-N11 60°; C9-C10-N11-H31 174°; C2 on C4 equatorial; N8 on C7 axial; C10 on C9 equatorial | 6.7

### CC(C)[C@@H]1CC[C@@H](O)[C@@H](Br)C1

- 1: C1-C2-C4-C5 -180°; C6-C7-O8-H25 70°; C2 on C4 equatorial; O8 on C7 equatorial; Br10 on C9 axial | 0.0
- 2: C1-C2-C4-C5 67°; C6-C7-O8-H25 -47°; C2 on C4 equatorial; O8 on C7 equatorial; Br10 on C9 axial | 12.0
- 3: C1-C2-C4-C5 -67°; C6-C7-O8-H25 -48°; C2 on C4 equatorial; O8 on C7 equatorial; Br10 on C9 axial | 12.1
- 4: C1-C2-C4-C5 -59°; C6-C7-O8-H25 178° | 21.7
- 5: C1-C2-C4-C5 -176°; C6-C7-O8-H25 170° | 25.9

### CC(C)[C@@H]1CC[C@H](O)[C@@H](Br)C1

- 1: C1-C2-C4-C5 -180°; C6-C7-O8-H25 -178°; C2 on C4 axial; O8 on C7 equatorial; Br10 on C9 equatorial | 0.0
- 2: C1-C2-C4-C5 -56°; C6-C7-O8-H25 168°; C2 on C4 equatorial; O8 on C7 axial; Br10 on C9 axial | 5.8
- 3: C1-C2-C4-C5 66°; C6-C7-O8-H25 169°; C2 on C4 equatorial; O8 on C7 axial; Br10 on C9 axial | 5.9
- 4: C1-C2-C4-C5 -167°; C6-C7-O8-H25 -43°; C2 on C4 equatorial; O8 on C7 axial; Br10 on C9 axial | 8.1
- 5: C1-C2-C4-C5 79°; C6-C7-O8-H25 -176°; C2 on C4 axial; O8 on C7 equatorial; Br10 on C9 equatorial | 13.2

### C[C@@H]1C[C@@H](C#N)CC[C@@H]1S

- 1: C8-C9-S10-H23 54°; C1 on C2 equatorial; C5 on C4 axial; S10 on C9 axial | 0.0
- 2: C8-C9-S10-H23 -63°; C1 on C2 equatorial; C5 on C4 axial; S10 on C9 axial | 1.5
- 3: C8-C9-S10-H23 -55°; C1 on C2 axial; C5 on C4 equatorial; S10 on C9 equatorial | 5.0
- 4: C8-C9-S10-H23 168° | 24.4
- 5: C8-C9-S10-H23 -58° | 28.3